Binding of pairs of molecules (computed, isolated molecules, best geometry found, against the relaxed molecules far apart, machine-learned potential, ±0.1 kcal/mol)

| pair | energy gained on contact (kcal/mol) |
| --- | --- |
| formate, O=C[O-] with ammonia, N | 10.5 |
| methylamine, CN with acetaldehyde, CC=O | 4.2 |
| CSC(=O)CF with benzonitrile, N#Cc1ccccc1 | 6.3 |

8
O=C[O-] and N, energy gained on contact 10.5 kcal/mol
O -0.822 -0.644 1.135
C -0.690 -1.404 0.148
O -0.291 -1.145 -1.010
H -0.968 -2.476 0.330
N 0.592 1.715 -0.240
H 1.571 1.713 0.023
H 0.108 1.272 0.542
H 0.501 0.968 -0.928

14
CN and CC=O, energy gained on contact 4.2 kcal/mol
C 0.504 -0.288 -2.308
N -0.444 0.433 -1.461
H -0.040 -0.840 -3.073
H 1.244 0.345 -2.806
H 1.041 -1.014 -1.701
H -0.931 1.132 -2.005
H 0.057 0.926 -0.732
C -0.665 -0.541 1.883
C 0.394 0.479 2.156
O 0.922 1.164 1.311
H -1.551 -0.300 2.473
H -0.314 -1.515 2.227
H -0.911 -0.573 0.825
H 0.694 0.592 3.213

24
CSC(=O)CF and N#Cc1ccccc1, energy gained on contact 6.3 kcal/mol
C 1.752 1.035 0.955
S 1.419 2.081 -0.470
C 1.471 0.832 -1.708
O 1.660 -0.342 -1.486
C 1.253 1.327 -3.121
F 1.139 2.699 -3.159
H 0.888 0.421 1.191
H 2.609 0.401 0.750
H 1.969 1.706 1.782
H 0.335 0.882 -3.502
H 2.104 1.023 -3.728
N -1.813 0.165 -2.471
C -1.655 -0.183 -1.378
C -1.446 -0.617 -0.027
C -0.653 -1.739 0.218
C -0.446 -2.152 1.527
C -1.019 -1.448 2.582
C -1.803 -0.325 2.332
C -2.021 0.095 1.027
H -0.193 -2.258 -0.609
H 0.169 -3.018 1.724
H -0.852 -1.772 3.599
H -2.244 0.222 3.153
H -2.625 0.966 0.818